**Conformers, calculated (gas phase, atoms numbered as in the SMILES, hydrogens last, ±0.4 kJ/mol)**

**CC(=O)OC(=O)[C@H](N)C(=O)Nc1onnc1F**

{"conformer": "1", "shape": "C1-C2-O4-C5 -158°; C2-O4-C5-O6 -148°; O4-C5-C7-N8 177°; C5-C7-N8-H22 114°; C5-C7-C9-O10 -62°; hydrogen bond N8-H···O6 2.14 Å; hydrogen bond N11-H···N8 2.07 Å", "delta_e_kj_per_mol": 0.0}
{"conformer": "2", "shape": "C1-C2-O4-C5 -157°; C2-O4-C5-O6 -154°; O4-C5-C7-N8 -179°; C5-C7-N8-H22 -12°; C5-C7-C9-O10 -54°; hydrogen bond N8-H···O6 2.16 Å; hydrogen bond N11-H···N8 2.02 Å", "delta_e_kj_per_mol": 5.6}
{"conformer": "3", "shape": "C1-C2-O4-C5 49°; C2-O4-C5-O6 19°; O4-C5-C7-N8 -149°; C5-C7-N8-H22 -34°; C5-C7-C9-O10 -30°; hydrogen bond N11-H···N8 2.13 Å", "delta_e_kj_per_mol": 7.9}
{"conformer": "4", "shape": "C1-C2-O4-C5 -40°; C2-O4-C5-O6 -21°; O4-C5-C7-N8 54°; C5-C7-N8-H22 79°; C5-C7-C9-O10 -31°; hydrogen bond N11-H···N8 2.12 Å", "delta_e_kj_per_mol": 18.0}

**COCC(=O)C(=O)C1CCC1**

{"conformer": "1", "shape": "C1-O2-C3-C4 76°; O2-C3-C4-O5 -3°; C3-C4-C6-O7 3°; C4-C6-C8-C9 179°", "delta_e_kj_per_mol": 0.0}
{"conformer": "2", "shape": "C1-O2-C3-C4 77°; O2-C3-C4-O5 -1°; C3-C4-C6-O7 4°; C4-C6-C8-C9 -74°", "delta_e_kj_per_mol": 0.1}
{"conformer": "3", "shape": "C1-O2-C3-C4 -76°; O2-C3-C4-O5 2°; C3-C4-C6-O7 -1°; C4-C6-C8-C9 179°", "delta_e_kj_per_mol": 1.6}
{"conformer": "4", "shape": "C1-O2-C3-C4 179°; O2-C3-C4-O5 -2°; C3-C4-C6-O7 -1°; C4-C6-C8-C9 178°", "delta_e_kj_per_mol": 3.4}
{"conformer": "5", "shape": "C1-O2-C3-C4 179°; O2-C3-C4-O5 -1°; C3-C4-C6-O7 -1°; C4-C6-C8-C9 178°", "delta_e_kj_per_mol": 4.9}

**CC(O)(O)c1ccncc1**

{"conformer": "1", "shape": "C1-C2-O3-H14 179°; C1-C2-O4-H15 56°; C1-C2-C5-C6 -79°", "delta_e_kj_per_mol": 0.0}
{"conformer": "2", "shape": "C1-C2-O3-H14 -172°; C1-C2-O4-H15 173°; C1-C2-C5-C6 89°", "delta_e_kj_per_mol": 9.5}
{"conformer": "3", "shape": "C1-C2-O3-H14 -44°; C1-C2-O4-H15 46°; C1-C2-C5-C6 -89°", "delta_e_kj_per_mol": 15.1}
{"conformer": "4", "shape": "C1-C2-O3-H14 169°; C1-C2-O4-H15 -160°; C1-C2-C5-C6 0°", "delta_e_kj_per_mol": 21.7}
{"conformer": "5", "shape": "C1-C2-O3-H14 -49°; C1-C2-O4-H15 44°; C1-C2-C5-C6 179°", "delta_e_kj_per_mol": 23.1}

19
CC(O)(O)c1ccncc1 conformer 1, 0.0 kJ/mol
C -1.122 -0.841 -1.698
C -1.236 -0.201 -0.328
O -1.911 -1.137 0.480
O -1.955 1.008 -0.383
C 0.131 0.131 0.238
C 0.908 -0.867 0.816
C 2.170 -0.541 1.294
N 2.696 0.685 1.234
C 1.940 1.632 0.674
C 0.666 1.411 0.164
H -2.120 -1.066 -2.076
H -0.558 -1.769 -1.635
H -0.619 -0.160 -2.380
H -1.981 -0.758 1.361
H -2.808 0.809 -0.777
H 0.533 -1.877 0.900
H 2.791 -1.301 1.751
H 2.375 2.623 0.634
H 0.099 2.220 -0.270

19
CC(O)(O)c1ccncc1 conformer 2, 9.5 kJ/mol
C -1.672 -0.367 -1.516
C -0.828 0.687 -0.833
O -0.147 1.372 -1.859
O -1.726 1.535 -0.158
C 0.159 0.063 0.142
C 1.426 -0.336 -0.272
C 2.283 -0.920 0.654
N 1.965 -1.132 1.933
C 0.743 -0.757 2.316
C -0.188 -0.165 1.470
H -2.356 0.129 -2.201
H -2.240 -0.921 -0.773
H -1.033 -1.049 -2.069
H 0.496 1.965 -1.462
H -1.225 2.154 0.379
H 1.740 -0.197 -1.296
H 3.274 -1.232 0.353
H 0.494 -0.939 3.354
H -1.165 0.110 1.839

19
CC(O)(O)c1ccncc1 conformer 3, 15.1 kJ/mol
C -1.392 0.055 1.585
C -0.506 -0.863 0.753
O -1.291 -1.803 0.057
O 0.448 -1.498 1.571
C 0.261 -0.072 -0.283
C -0.278 0.171 -1.541
C 0.436 0.961 -2.432
N 1.621 1.513 -2.157
C 2.128 1.266 -0.947
C 1.496 0.490 0.016
H -1.939 -0.532 2.328
H -2.109 0.565 0.946
H -0.785 0.793 2.103
H -1.961 -2.142 0.654
H 0.004 -1.833 2.354
H -1.227 -0.257 -1.824
H 0.038 1.160 -3.419
H 3.092 1.711 -0.737
H 1.962 0.316 0.974

19
CC(O)(O)c1ccncc1 conformer 4, 21.7 kJ/mol
C 1.924 1.295 0.446
C 0.531 0.898 0.868
O -0.214 2.097 0.888
O 0.657 0.352 2.164
C -0.153 -0.110 -0.046
C 0.439 -0.628 -1.189
C -0.269 -1.542 -1.964
N -1.502 -1.965 -1.683
C -2.067 -1.463 -0.582
C -1.443 -0.548 0.254
H 2.298 2.005 1.180
H 2.579 0.428 0.429
H 1.906 1.773 -0.530
H -1.147 1.891 0.983
H -0.110 -0.191 2.359
H 1.435 -0.337 -1.486
H 0.181 -1.954 -2.858
H -3.068 -1.809 -0.360
H -1.978 -0.191 1.127